Computed enthalpies of isomers (isolated molecules, 298.15 K, from a machine-learned potential, ±0.02 eV):

C9H8BF3O2:

isomer: ΔH relative to the lowest isomer listed (eV)
OB(O)c1cccc(/C=C/C(F)(F)F)c1: 0.000
O=C(O)BCc1ccc(C(F)(F)F)cc1: 2.887
OB(O)/C=C/c1cccc(C(F)(F)F)c1: 0.000
OB(O)/C=C/c1ccc(C(F)(F)F)cc1: 0.005

C12H25BN4O4SSi:

C[Si@@](CS)(CO[C@H]1CCC[C@@H](B(O)OCCO)C1)n1cnnn1: 0.197
C[Si@@](CS)(CO[C@H]1CCC[C@H](B(O)OCCO)C1)n1cnnn1: 0.370
C[Si@@](CS)(CO[C@@H]1CCC[C@H](B(O)OCCO)C1)n1cnnn1: 0.000
C[Si@@](CS)(CO[C@@H]1CCC[C@@H](B(O)OCCO)C1)n1cnnn1: 0.066

C11H13NO2:

Cc1ccc([C@@H](C[C@H]2CO2)N=O)cc1: 0.186
C=CCC[C@@H](N=O)Oc1ccccc1: 0.000

C12H10F2N3O5PS:

NC(=O)c1cc2sncc2c(C(F)F)c1[P@@](C[N+](=O)[O-])[C@@H](O)C=O: 0.000
NC(=O)c1cc2sncc2c(C(F)F)c1[P@@](C[N+](=O)[O-])[C@H](O)C=O: 0.015